Proton affinities of COC(=O)C1CCCCCC2CC21, computed (isolated molecules, 298.15 K, ±0.02 eV):

ion formed: atom | proton affinity (eV)
COC(=[OH+])C1CCCCCC2CC21: O | 8.723
C[OH+]C(=O)C1CCCCCC2CC21: O | 8.117